# Reaction enthalpies from bond strengths (computed, isolated molecules, 298.15 K, bond dissociation enthalpies in kJ/mol, machine-learned potential, ±2 kJ/mol)

CC(=O)OCOC(=O)CN + OO → NCO + CC(=O)OCOC(=O)O
Broken: C-C in CC(=O)OCOC(=O)CN 363.9, O-O in OO 209.5
Formed: C-O in NCO 386.6, C-O in CC(=O)OCOC(=O)O 467.9
ΔH = 573.4 - 854.5 = -281.1 kJ/mol

c1cnc2nsnc2c1 + CCl → Cc1cnc2nsnc2c1 + Cl
Broken: C-H in c1cnc2nsnc2c1 475.5, C-Cl in CCl 349.7
Formed: C-C in Cc1cnc2nsnc2c1 439.2, H-Cl in Cl 431.1
ΔH = 825.2 - 870.3 = -45.1 kJ/mol